## Computed bonds broken and formed (isolated molecules, 298.15 K, bond dissociation enthalpies in kJ/mol, ±2 kJ/mol)

C=CC(=O)CCCO + chlorine, ClCl -> C=CC(=O)CC(Cl)CO + hydrogen chloride, Cl; broken C-H in C=CC(=O)CCCO 413.4, Cl-Cl in chlorine, ClCl 242.0; formed C-Cl in C=CC(=O)CC(Cl)CO 356.2, H-Cl in hydrogen chloride, Cl 431.1; ΔH 655.4 - 787.3 = -131.9 kJ/mol